Computed conformers (gas phase, atoms numbered as in the SMILES, hydrogens last, ±0.1 kcal/mol)

C#C/C=C\CC=C:

conformer	shape	energy above the lowest (kcal/mol)
1	C3-C4-C5-C6 116°; C4-C5-C6-C7 114°	0.00
2	C3-C4-C5-C6 -116°; C4-C5-C6-C7 11°	0.23
3	C3-C4-C5-C6 -122°; C4-C5-C6-C7 120°	0.46
4	C3-C4-C5-C6 -31°; C4-C5-C6-C7 136°	3.24

C#C/C=C/NC(C)=O:

conformer	shape	energy above the lowest (kcal/mol)
1	C3-C4-N5-C6 -180°; C4-N5-C6-C7 178°	0.00
2	C3-C4-N5-C6 -180°; C4-N5-C6-C7 0°	0.97
3	C3-C4-N5-C6 0°; C4-N5-C6-C7 178°	1.40
4	C3-C4-N5-C6 0°; C4-N5-C6-C7 0°	4.32

C#C/C=C\NC(C)=O:

conformer	shape	energy above the lowest (kcal/mol)
1	C3-C4-N5-C6 180°; C4-N5-C6-C7 178°	0.00
2	C3-C4-N5-C6 -180°; C4-N5-C6-C7 0°	1.87

C#C/C=C/OS(=O)(=O)O:

conformer	shape	energy above the lowest (kcal/mol)
1	C3-C4-O5-S6 -159°; C4-O5-S6-O7 -172°; O5-S6-O9-H13 82°	0.00
2	C3-C4-O5-S6 2°; C4-O5-S6-O7 -179°; O5-S6-O9-H13 -81°	1.65
3	C3-C4-O5-S6 -179°; C4-O5-S6-O7 -67°; O5-S6-O9-H13 -88°	1.86
4	C3-C4-O5-S6 1°; C4-O5-S6-O7 -68°; O5-S6-O9-H13 -86°	2.52

C#C/C=C\S(C)(=O)=O:

conformer	shape	energy above the lowest (kcal/mol)
1	C3-C4-S5-C6 -67°	0.00
2	C3-C4-S5-C6 -180°	2.47

C#C/C=C/c1cccs1:

conformer	shape	energy above the lowest (kcal/mol)
1	C3-C4-C5-C6 179°	0.00
2	C3-C4-C5-C6 0°	1.13